**Calculated reaction enthalpies from bond strengths (isolated molecules, 298.15 K, bond dissociation enthalpies in kcal/mol, machine-learned potential, ±0.5 kcal/mol)**

Fc1cscc1C1CC1 + ClCl → Cl + Fc1c(C2CC2)csc1Cl; broken H-C in Fc1cscc1C1CC1 119.9, Cl-Cl in ClCl 57.8; formed H-Cl in Cl 103.0, C-Cl in Fc1c(C2CC2)csc1Cl 98.6; ΔH 177.7 - 201.6 = -23.9 kcal/mol

N#Cc1ccsc1 + ClCl → Cl + N#Cc1cscc1Cl; broken H-C in N#Cc1ccsc1 117.3, Cl-Cl in ClCl 57.8; formed H-Cl in Cl 103.0, C-Cl in N#Cc1cscc1Cl 97.8; ΔH 175.1 - 200.8 = -25.7 kcal/mol

N#Cc1cscc1CN + N → NN + Cc1cscc1C#N; broken N-C in N#Cc1cscc1CN 74.3, N-H in N 107.2; formed N-N in NN 65.4, C-H in Cc1cscc1C#N 90.8; ΔH 181.5 - 156.2 = 25.3 kcal/mol

N#Cc1cscc1F + N → Nc1cscc1F + C#N; broken C-C in N#Cc1cscc1F 135.6, N-H in N 107.2; formed C-N in Nc1cscc1F 106.2, C-H in C#N 126.3; ΔH 242.8 - 232.5 = 10.3 kcal/mol